Bonds broken and formed, calculated (gas phase, 298.15 K, bond dissociation enthalpies in kcal/mol, ±0.5 kcal/mol):

CN(C)N1C=CNC=C1 + N → CN(C)N + C1=CNC=CN1; broken N-N in CN(C)N1C=CNC=C1 25.5, N-H in N 107.2; formed N-N in CN(C)N 62.4, N-H in C1=CNC=CN1 62.5; ΔH 132.7 - 124.9 = 7.8 kcal/mol

COCSC[N+](=O)[O-] + [H][H] → COC + O=[N+]([O-])CS; broken C-S in COCSC[N+](=O)[O-] 74.1, H-H in [H][H] 104.1; formed C-H in COC 96.1, S-H in O=[N+]([O-])CS 88.1; ΔH 178.2 - 184.2 = -6.0 kcal/mol

CNc1cc[nH]n1 + ClCl → Clc1cc[nH]n1 + CNCl; broken C-N in CNc1cc[nH]n1 105.5, Cl-Cl in ClCl 57.8; formed C-Cl in Clc1cc[nH]n1 99.7, N-Cl in CNCl 59.5; ΔH 163.3 - 159.2 = 4.1 kcal/mol

C=C(O)CCF + N → C=C(O)CN + CF; broken C-C in C=C(O)CCF 79.6, N-H in N 107.2; formed C-N in C=C(O)CN 75.5, C-H in CF 101.0; ΔH 186.8 - 176.5 = 10.3 kcal/mol

CC#CC(F)CC(F)F + Cl → CC#CC(F)CCl + FCF; broken C-C in CC#CC(F)CC(F)F 97.2, Cl-H in Cl 103.0; formed C-Cl in CC#CC(F)CCl 84.7, C-H in FCF 101.6; ΔH 200.2 - 186.3 = 13.9 kcal/mol